Computed proton affinities (gas phase, 298.15 K, from a machine-learned potential, ±2 kJ/mol)

**CC(CCF)N(C)C**

ion formed: atom; proton affinity (kJ/mol)
- CC(CCF)[NH+](C)C: N; 983

**CC(CCN(C)C)C(=O)OO**

- CC(CC[NH+](C)C)C(=O)OO: N; 977

**CC(CCN(C)C)C(C)(C)C**

- CC(CC[NH+](C)C)C(C)(C)C: N; 974

**CC(CCN(C)C)C1CC1**

- CC(CC[NH+](C)C)C1CC1: N; 978

**CC(CCN(C)C)N(C)C**

- CC(CCN(C)C)[NH+](C)C: N; 1034
- CC(CC[NH+](C)C)N(C)C: N; 1030

**CC(CCN(C)C)N[N+](=O)[O-]**

- CC(CC[NH+](C)C)N[N+](=O)[O-]: N; 971

**CC(CCN(C)C)P(=O)(O)O**

- CC(CC[NH+](C)C)P(=O)(O)O: N; 986

**CC(CCO)OP(=O)(O)O**

- CC(CCO)OP(O)(O)=[OH+]: O; 905